**Calculated geometry (isolated molecules, Å, at the energy minimum)**

34
C14H20
H 0.2692 -0.3734 1.7485
C 3.0101 -1.5822 -0.9400
C 1.6170 -2.1959 -0.8926
H -1.3470 1.3235 2.0703
C 0.8804 -1.9506 0.4268
C 0.6348 -0.4675 0.7213
H 1.6954 -3.2767 -1.0357
H 1.0290 -1.8229 -1.7334
H -0.0253 0.0867 -1.2441
H 3.6031 -1.9011 -0.0818
H -1.1854 -2.2159 -1.4910
C -1.0979 2.0527 1.3103
C -0.4499 -2.7068 0.4791
H -2.4400 -2.6455 -0.3494
H 3.5392 -1.8843 -1.8428
H -1.1060 5.4087 0.8240
H 0.1001 2.2793 -1.8394
H -2.4431 -0.1882 -0.8302
C -0.9641 4.3578 0.6153
C -1.2792 3.4037 1.5783
H 1.5663 0.0986 0.6738
C -1.4991 -2.1025 -0.4503
C -0.4665 3.9477 -0.6151
H 2.9724 -0.4935 -0.9307
H -0.8326 -2.6746 1.5037
H 1.5229 -2.3419 1.2228
H -1.6666 3.7133 2.5392
C -0.2880 2.5925 -0.8782
H -0.2178 4.6794 -1.3711
C -0.4009 0.1601 -0.2185
H -0.2873 -3.7588 0.2346
H -2.1287 -0.5231 0.8639
C -1.7147 -0.6243 -0.1442
C -0.5996 1.6258 0.0766

Structure: CC[C@@H]1CCC[C@@H](c2ccccc2)C1

34
C14H20
H 0.9289 1.4057 0.1713
H -3.4821 0.5682 0.4449
C 2.2985 -0.1752 3.5134
H -0.9295 -0.9713 -0.2279
H 2.5992 -2.0261 4.5606
H -1.1161 1.8837 -1.2586
H -1.2677 0.4462 0.7519
C 1.8234 0.4264 2.3516
H 2.7195 0.4343 4.3010
C -3.6498 1.0863 -0.4979
H 1.8789 1.5023 2.2433
C 1.0358 0.5760 -2.4272
H 1.2392 1.6478 -2.3401
C 2.2312 -1.5548 3.6603
C 1.2105 -1.7198 1.4820
H -3.4672 2.1489 -0.3317
H -4.7010 0.9658 -0.7561
H 1.5793 0.2220 -3.3045
C -1.2628 0.8030 -1.3882
H 1.4162 -1.2118 -1.2939
C 1.2736 -0.3333 1.3204
C -0.7350 0.1038 -0.1369
C 1.5408 -0.1310 -1.1757
H -2.9096 -0.5266 -1.7199
H 2.6073 0.0509 -1.0313
C 0.7674 0.3272 0.0629
H -3.0438 1.0054 -2.5556
H 0.7875 -2.3332 0.6970
C -0.4615 0.3616 -2.6108
H -0.8162 0.8961 -3.4948
H 1.6282 -3.4005 2.7439
C -2.7524 0.5504 -1.6055
C 1.6846 -2.3259 2.6389
H -0.6550 -0.7026 -2.7867

Structure: CC[C@@H]1CCC[C@H](c2ccccc2)C1

30
C9H17NO3
H -1.5640 1.2136 1.6174
O -2.2481 -2.6258 1.2366
C -1.4052 -0.5749 0.4545
H 0.4995 -1.5305 0.0922
H 2.8150 0.1010 0.6488
O -2.4875 -3.4765 2.3722
C 0.4742 0.3953 -0.9147
C 2.7692 0.8357 -0.1678
C -0.0840 1.7925 -0.6723
H 0.5662 -0.1458 1.1814
H 2.3944 -1.6450 -1.1212
H -0.0258 -0.0005 -1.8061
H 0.3743 2.2240 0.2212
H -2.0722 1.3911 -1.3913
C 0.1157 -0.5227 0.2604
H 3.3660 -0.6687 -2.2280
H -2.1843 -2.8840 3.0922
C -1.5957 1.7463 -0.4731
C 2.3592 -0.8109 -1.8373
H -3.0558 0.7758 0.7981
H -1.9812 2.7485 -0.2852
C -1.9722 0.8261 0.6815
H 2.4555 1.7918 0.2439
H 3.7779 0.9567 -0.5603
H -1.8644 -1.0215 -0.4302
H 0.1808 2.4297 -1.5160
C -1.7108 -1.4551 1.6298
H 1.7092 -1.0942 -2.6641
O -1.5010 -1.2070 2.7935
N 1.8950 0.4350 -1.2562

Structure: CN(C)[C@@H]1CCC[C@H](C(=O)OO)C1